Calculated positions (Å), relaxed molecules. Atoms in the order of the SMILES, hydrogens last

## C#Cc1cnn[nH]1

{"atoms": ["C", "C", "C", "C", "N", "N", "N", "H", "H", "H"],
 "positions": [[1.026, 0.597, -2.274], [0.536, 0.341, -1.201], [-0.038, 0.04, 0.054], [-0.696, 0.801, 0.995], [-1.044, 0.003, 2.036], [-0.639, -1.212, 1.797], [-0.032, -1.199, 0.606], [1.455, 0.826, -3.217], [-0.929, 1.848, 0.973], [0.36, -2.045, 0.231]]}

## COCc1cccc(S(C)(=O)=O)c1

{"atoms": ["C", "O", "C", "C", "C", "C", "C", "C", "S", "C", "O", "O", "C", "H", "H", "H", "H", "H", "H", "H", "H", "H", "H", "H", "H"],
 "positions": [[0.277, 1.306, -3.434], [-1.084, 1.23, -3.057], [-1.324, 0.171, -2.157], [-0.737, 0.422, -0.788], [-0.901, 1.667, -0.178], [-0.354, 1.927, 1.071], [0.361, 0.938, 1.741], [0.511, -0.302, 1.135], [1.414, -1.569, 1.969], [0.179, -2.385, 2.933], [1.882, -2.5, 0.985], [2.328, -0.941, 2.878], [-0.022, -0.567, -0.124], [0.924, 1.49, -2.572], [0.595, 0.382, -3.923], [0.367, 2.132, -4.132], [-0.928, -0.77, -2.556], [-2.407, 0.082, -2.088], [-1.442, 2.44, -0.708], [-0.474, 2.903, 1.521], [0.819, 1.126, 2.702], [0.695, -3.179, 3.469], [-0.575, -2.799, 2.269], [-0.255, -1.673, 3.629], [0.152, -1.531, -0.582]]}

## Clc1ccc(CO/C=C\Cc2ccccc2)cc1

{"atoms": ["Cl", "C", "C", "C", "C", "C", "O", "C", "C", "C", "C", "C", "C", "C", "C", "C", "C", "C", "H", "H", "H", "H", "H", "H", "H", "H", "H", "H", "H", "H", "H", "H", "H"],
 "positions": [[-3.001, 3.156, -0.427], [-2.402, 1.845, 0.532], [-2.976, 0.589, 0.403], [-2.475, -0.462, 1.166], [-1.415, -0.266, 2.045], [-0.807, -1.417, 2.796], [0.411, -1.843, 2.188], [0.219, -2.512, 1.009], [0.983, -2.313, -0.062], [2.061, -1.277, -0.159], [1.762, -0.225, -1.204], [0.514, 0.398, -1.242], [0.245, 1.394, -2.174], [1.22, 1.777, -3.088], [2.465, 1.158, -3.064], [2.731, 0.165, -2.126], [-0.86, 1.009, 2.16], [-1.347, 2.069, 1.409], [-3.795, 0.438, -0.285], [-2.913, -1.446, 1.063], [-0.536, -1.123, 3.808], [-1.508, -2.256, 2.848], [-0.579, -3.248, 1.022], [0.788, -2.93, -0.929], [2.18, -0.802, 0.815], [3.013, -1.753, -0.403], [-0.251, 0.097, -0.539], [-0.726, 1.872, -2.183], [1.011, 2.549, -3.815], [3.228, 1.447, -3.773], [3.703, -0.314, -2.111], [-0.028, 1.169, 2.832], [-0.913, 3.055, 1.489]]}

C8=C9 Z: O7 and C10 on the same side

## C=C(C)[C@@H]1CC[C@@H](B(O)O)C1=O

{"atoms": ["C", "C", "C", "C", "C", "C", "C", "B", "O", "O", "C", "O", "H", "H", "H", "H", "H", "H", "H", "H", "H", "H", "H", "H", "H"],
 "positions": [[2.535, -1.756, -1.175], [1.876, -1.059, -0.247], [2.272, -1.086, 1.2], [0.688, -0.219, -0.615], [0.817, 1.299, -0.433], [-0.636, 1.789, -0.389], [-1.361, 0.716, 0.432], [-2.925, 0.533, 0.267], [-3.523, -0.666, 0.469], [-3.669, 1.621, -0.074], [-0.581, -0.553, 0.165], [-0.92, -1.667, 0.507], [2.226, -1.745, -2.211], [3.393, -2.36, -0.915], [2.484, -0.085, 1.577], [3.159, -1.698, 1.345], [1.466, -1.503, 1.805], [0.429, -0.415, -1.663], [1.307, 1.517, 0.518], [1.404, 1.757, -1.225], [-0.736, 2.782, 0.042], [-1.049, 1.829, -1.398], [-1.195, 0.912, 1.502], [-2.858, -1.346, 0.651], [-4.603, 1.403, -0.134]]}

C7 [C@@H]: H23, B8, C11 clockwise seen from C6